Conformers, calculated (isolated molecules, atoms numbered as in the SMILES, hydrogens last, machine-learned potential, ±0.004 eV)

**CS(=O)(=O)[C@@H]1CO[C@H](S)C1**

conformer,shape,ΔE (eV)
1,C1-S2-C5-C6 -60°; O7-C8-S9-H18 -87°,0.000
2,C1-S2-C5-C6 55°; O7-C8-S9-H18 68°,0.033
3,C1-S2-C5-C6 -61°; O7-C8-S9-H18 66°,0.048
4,C1-S2-C5-C6 57°; O7-C8-S9-H18 177°,0.123
5,C1-S2-C5-C6 -178°; O7-C8-S9-H18 -69°,0.126

**CS(=O)(=O)[C@@H]1CO[C@@H](c2ccccc2)C1**

conformer,shape,ΔE (eV)
1,C1-S2-C5-C6 -173°; O7-C8-C9-C10 29°,0.000
2,C1-S2-C5-C6 -173°; O7-C8-C9-C10 20°,0.002
3,C1-S2-C5-C6 57°; O7-C8-C9-C10 175°,0.020
4,C1-S2-C5-C6 -61°; O7-C8-C9-C10 -174°,0.047
5,C1-S2-C5-C6 -174°; O7-C8-C9-C10 13°,0.049

**CS(=O)(=O)[C@@H]1CO[C@H](c2ccccc2)C1**

conformer,shape,ΔE (eV)
1,C1-S2-C5-C6 56°; O7-C8-C9-C10 -9°,0.000
2,C1-S2-C5-C6 58°; O7-C8-C9-C10 -177°,0.002
3,C1-S2-C5-C6 58°; O7-C8-C9-C10 -171°,0.003
4,C1-S2-C5-C6 180°; O7-C8-C9-C10 -45°,0.036
5,C1-S2-C5-C6 -67°; O7-C8-C9-C10 140°,0.059

**CS(=O)(=O)O[C@@H]1C[C@@H](CO)CO1**

conformer,shape,ΔE (eV)
1,C1-S2-O5-C6 -83°; S2-O5-C6-C7 -165°; C7-C8-C9-O10 180°; C8-C9-O10-H22 -176°,0.000
2,C1-S2-O5-C6 -81°; S2-O5-C6-C7 -164°; C7-C8-C9-O10 57°; C8-C9-O10-H22 180°,0.005
3,C1-S2-O5-C6 -84°; S2-O5-C6-C7 -164°; C7-C8-C9-O10 -62°; C8-C9-O10-H22 177°,0.027
4,C1-S2-O5-C6 -83°; S2-O5-C6-C7 -165°; C7-C8-C9-O10 -67°; C8-C9-O10-H22 66°,0.050
5,C1-S2-O5-C6 -83°; S2-O5-C6-C7 -164°; C7-C8-C9-O10 -179°; C8-C9-O10-H22 -75°,0.056

**CS(=O)(=O)O[C@@H]1C[C@@H](O)CO1**

conformer,shape,ΔE (eV)
1,C1-S2-O5-C6 -84°; S2-O5-C6-C7 -165°; C7-C8-O9-H19 179°,0.000
2,C1-S2-O5-C6 -82°; S2-O5-C6-C7 -165°; C7-C8-O9-H19 -79°,0.005
3,C1-S2-O5-C6 -83°; S2-O5-C6-C7 -162°; C7-C8-O9-H19 -64°,0.005
4,C1-S2-O5-C6 86°; S2-O5-C6-C7 76°; C7-C8-O9-H19 173°,0.054
5,C1-S2-O5-C6 -151°; S2-O5-C6-C7 -73°; C7-C8-O9-H19 -77°,0.102

**CS(=O)(=O)O[C@@H]1CCCO1**

conformer,shape,ΔE (eV)
1,C1-S2-O5-C6 -83°; S2-O5-C6-C7 -165°,0.000
2,C1-S2-O5-C6 -85°; S2-O5-C6-C7 -166°,0.026
3,C1-S2-O5-C6 149°; S2-O5-C6-C7 177°,0.105
4,C1-S2-O5-C6 86°; S2-O5-C6-C7 76°,0.121